Computed conformers (gas phase, atoms numbered as in the SMILES, hydrogens last, ±0.4 kJ/mol)

**O=C([SiH3])CCC(=O)CO**

conformer: shape | relative energy (kJ/mol)
- 1: O1-C2-C4-C5 -1°; C2-C4-C5-C6 -65°; C4-C5-C6-O7 -33°; C5-C6-C8-O9 175°; C6-C8-O9-H19 6°; hydrogen bond O9-H···O7 2.04 Å | 0.0
- 2: O1-C2-C4-C5 3°; C2-C4-C5-C6 -65°; C4-C5-C6-O7 -37°; C5-C6-C8-O9 174°; C6-C8-O9-H19 6°; hydrogen bond O9-H···O7 2.04 Å | 0.1
- 3: O1-C2-C4-C5 3°; C2-C4-C5-C6 -63°; C4-C5-C6-O7 -52°; C5-C6-C8-O9 -26°; C6-C8-O9-H19 -54°; hydrogen bond O9-H···O1 2.08 Å | 6.0
- 4: O1-C2-C4-C5 -1°; C2-C4-C5-C6 -179°; C4-C5-C6-O7 0°; C5-C6-C8-O9 -179°; C6-C8-O9-H19 0°; hydrogen bond O9-H···O7 2.02 Å | 6.1

**O=C([SiH3])CCC(=O)S**

- 1: O1-C2-C4-C5 -10°; C2-C4-C5-C6 -68°; C4-C5-C6-O7 -17°; C5-C6-S8-H16 176° | 0.0
- 2: O1-C2-C4-C5 -33°; C2-C4-C5-C6 -67°; C4-C5-C6-O7 4°; C5-C6-S8-H16 -180° | 1.0
- 3: O1-C2-C4-C5 0°; C2-C4-C5-C6 180°; C4-C5-C6-O7 0°; C5-C6-S8-H16 -180° | 3.4
- 4: O1-C2-C4-C5 0°; C2-C4-C5-C6 -180°; C4-C5-C6-O7 0°; C5-C6-S8-H16 -180° | 3.6

**O=C([SiH3])CCC(=O)c1ccc(Cl)cc1**

- 1: O1-C2-C4-C5 -56°; C2-C4-C5-C6 -61°; C4-C5-C6-O7 5°; C5-C6-C8-C9 0° | 0.0
- 2: O1-C2-C4-C5 -1°; C2-C4-C5-C6 -179°; C4-C5-C6-O7 2°; C5-C6-C8-C9 179° | 4.2
- 3: O1-C2-C4-C5 0°; C2-C4-C5-C6 -180°; C4-C5-C6-O7 0°; C5-C6-C8-C9 0° | 4.4